## Length of the B-C bond by substituent, calculated (gas phase)

substituent: molecule | length of the B-C bond (Å)
H: CBS | 1.560
aminomethyl: NCCBS | 1.563
isopropyl: CC(C)CBS | 1.564
cyclopropyl: SBCC1CC1 | 1.567
isopropenyl: C=C(C)CBS | 1.569
4-fluorophenyl: Fc1ccc(CBS)cc1 | 1.571
carboxy: O=C(O)CBS | 1.581